**Conformers, calculated (isolated molecules, atoms numbered as in the SMILES, hydrogens last, machine-learned potential, ±0.4 kJ/mol)**

N#Cc1nc(C(=O)Nc2cccc3c2CCCCC3)n[nH]1

{"conformer": "1", "shape": "N4-C5-C6-O7 -178°; C5-C6-N8-C9 178°; C6-N8-C9-C10 -4°; hydrogen bond N8-H···N4 2.18 Å", "relative_energy_kj_per_mol": 0.0}
{"conformer": "2", "shape": "N4-C5-C6-O7 7°; C5-C6-N8-C9 -173°; C6-N8-C9-C10 116°", "relative_energy_kj_per_mol": 5.8}
{"conformer": "3", "shape": "N4-C5-C6-O7 2°; C5-C6-N8-C9 179°; C6-N8-C9-C10 -8°; hydrogen bond N8-H···N20 2.20 Å", "relative_energy_kj_per_mol": 6.8}
{"conformer": "4", "shape": "N4-C5-C6-O7 180°; C5-C6-N8-C9 -179°; C6-N8-C9-C10 8°; hydrogen bond N8-H···N4 2.19 Å", "relative_energy_kj_per_mol": 7.9}
{"conformer": "5", "shape": "N4-C5-C6-O7 -179°; C5-C6-N8-C9 -180°; C6-N8-C9-C10 -15°; hydrogen bond N8-H···N4 2.19 Å", "relative_energy_kj_per_mol": 12.7}

CC#C[C@H](O)/C=C/C(=O)C(=O)OC

{"conformer": "1", "shape": "C3-C4-O5-H18 -43°; C3-C4-C6-C7 125°; C6-C7-C8-O9 0°; C7-C8-C10-O11 -9°; C8-C10-O12-C13 180°", "relative_energy_kj_per_mol": 0.0}
{"conformer": "2", "shape": "C3-C4-O5-H18 -55°; C3-C4-C6-C7 -2°; C6-C7-C8-O9 1°; C7-C8-C10-O11 2°; C8-C10-O12-C13 -180°", "relative_energy_kj_per_mol": 0.0}
{"conformer": "3", "shape": "C3-C4-O5-H18 43°; C3-C4-C6-C7 123°; C6-C7-C8-O9 1°; C7-C8-C10-O11 -5°; C8-C10-O12-C13 180°", "relative_energy_kj_per_mol": 1.0}
{"conformer": "4", "shape": "C3-C4-O5-H18 47°; C3-C4-C6-C7 -11°; C6-C7-C8-O9 4°; C7-C8-C10-O11 -3°; C8-C10-O12-C13 -180°", "relative_energy_kj_per_mol": 2.9}
{"conformer": "5", "shape": "C3-C4-O5-H18 -42°; C3-C4-C6-C7 -119°; C6-C7-C8-O9 -1°; C7-C8-C10-O11 4°; C8-C10-O12-C13 -180°", "relative_energy_kj_per_mol": 3.4}

CO[C@H]1C[C@H]2CCC[C@]2(N[C@H]2CCNC2)C1

{"conformer": "1", "shape": "C1-O2-C3-C4 71°; C8-C9-N10-C11 -66°; C9-N10-C11-C12 100°", "relative_energy_kj_per_mol": 0.0}
{"conformer": "2", "shape": "C1-O2-C3-C4 73°; C8-C9-N10-C11 -54°; C9-N10-C11-C12 -177°", "relative_energy_kj_per_mol": 3.7}
{"conformer": "3", "shape": "C1-O2-C3-C4 167°; C8-C9-N10-C11 -56°; C9-N10-C11-C12 -177°", "relative_energy_kj_per_mol": 4.4}
{"conformer": "4", "shape": "C1-O2-C3-C4 67°; C8-C9-N10-C11 -76°; C9-N10-C11-C12 135°", "relative_energy_kj_per_mol": 10.5}

CO[C@H]1C[C@H]2CCC[C@]2(N[C@@H]2CCNC2)C1

{"conformer": "1", "shape": "C1-O2-C3-C4 72°; C8-C9-N10-C11 -67°; C9-N10-C11-C12 -148°", "relative_energy_kj_per_mol": 0.0}
{"conformer": "2", "shape": "C1-O2-C3-C4 71°; C8-C9-N10-C11 -52°; C9-N10-C11-C12 -59°", "relative_energy_kj_per_mol": 1.3}
{"conformer": "3", "shape": "C1-O2-C3-C4 165°; C8-C9-N10-C11 -95°; C9-N10-C11-C12 163°", "relative_energy_kj_per_mol": 5.8}
{"conformer": "4", "shape": "C1-O2-C3-C4 164°; C8-C9-N10-C11 -91°; C9-N10-C11-C12 175°", "relative_energy_kj_per_mol": 9.9}

CO[C@H]1C[C@H]2CCC[C@@]2(N[C@H]2CCNC2)C1

{"conformer": "1", "shape": "C1-O2-C3-C4 174°; C8-C9-N10-C11 64°; C9-N10-C11-C12 156°", "relative_energy_kj_per_mol": 0.0}
{"conformer": "2", "shape": "C1-O2-C3-C4 70°; C8-C9-N10-C11 -54°; C9-N10-C11-C12 160°", "relative_energy_kj_per_mol": 2.5}
{"conformer": "3", "shape": "C1-O2-C3-C4 72°; C8-C9-N10-C11 169°; C9-N10-C11-C12 84°", "relative_energy_kj_per_mol": 4.7}
{"conformer": "4", "shape": "C1-O2-C3-C4 76°; C8-C9-N10-C11 57°; C9-N10-C11-C12 162°", "relative_energy_kj_per_mol": 5.7}
{"conformer": "5", "shape": "C1-O2-C3-C4 76°; C8-C9-N10-C11 -169°; C9-N10-C11-C12 83°", "relative_energy_kj_per_mol": 8.0}

CO[C@H]1C[C@H]2CCC[C@@]2(N[C@@H]2CCNC2)C1

{"conformer": "1", "shape": "C1-O2-C3-C4 173°; C8-C9-N10-C11 46°; C9-N10-C11-C12 -163°", "relative_energy_kj_per_mol": 0.0}
{"conformer": "2", "shape": "C1-O2-C3-C4 176°; C8-C9-N10-C11 -65°; C9-N10-C11-C12 -104°", "relative_energy_kj_per_mol": 0.0}
{"conformer": "3", "shape": "C1-O2-C3-C4 174°; C8-C9-N10-C11 169°; C9-N10-C11-C12 -164°", "relative_energy_kj_per_mol": 1.5}
{"conformer": "4", "shape": "C1-O2-C3-C4 173°; C8-C9-N10-C11 -61°; C9-N10-C11-C12 -115°", "relative_energy_kj_per_mol": 5.2}
{"conformer": "5", "shape": "C1-O2-C3-C4 70°; C8-C9-N10-C11 -73°; C9-N10-C11-C12 -104°", "relative_energy_kj_per_mol": 5.8}